Distorted molecules: computed positions (pm), displacements from the relaxed shape (pm), forces (nN, ±0.014) and work on the way back, half of force times distance (zJ); atoms in the order of the SMILES, hydrogens last

CC#CCC(O)(O)O

atom x y z dx dy dz Fx Fy Fz work
C1 237.9 199.7 48.7 0.7 -5.9 -6.7 -5.946 -5.876 -13.860 -62
C2 128.0 85.3 44.1 -11.1 -12.4 -18.6 19.341 18.392 -4.611 178
C3 52.0 14.5 82.7 -8.7 8.2 13.3 -14.184 -16.103 3.905 -22
C4 -44.3 -91.5 78.2 -4.9 8.6 5.3 -3.466 -4.516 -1.335 14
C5 -129.9 -120.8 -58.6 -6.5 -17.8 -3.7 16.550 17.444 -2.898 204
O6 -22.4 -128.5 -176.9 18.6 17.9 -19.9 -9.413 -3.246 -0.060 116
O7 -222.3 -198.2 -47.1 7.9 -6.5 -3.8 0.530 -14.714 -1.461 -53
O8 -189.3 33.1 -101.5 -9.2 11.0 -19.4 6.718 -1.378 3.608 73
H9 281.6 208.1 -68.7 -6.7 3.6 -28.1 -1.610 0.229 5.766 75
H10 304.3 185.9 116.7 -7.6 -8.6 -17.1 7.359 -2.792 6.143 68
H11 187.6 279.7 80.6 -1.7 -22.8 12.9 -3.209 5.713 0.649 58
H12 -25.1 -201.2 91.3 -32.5 -3.5 7.1 2.532 1.548 0.642 42
H13 -109.0 -76.4 162.9 -1.6 8.5 6.3 -1.899 0.231 -0.145 -2
H14 -98.4 -146.4 -254.4 -1.7 10.2 -19.6 5.217 1.250 4.184 39
H15 -282.6 -138.0 -38.9 23.6 2.3 -24.0 -11.986 7.563 1.505 151
H16 -94.8 89.8 -74.4 14.7 2.5 0.6 -6.536 -3.744 -2.034 53

Sum of the work: 935 zJ. Energy above the relaxed shape: 1032 zJ

CN(C)[C@](N)(C#N)CCCO

atom x y z dx dy dz Fx Fy Fz work
C1 15.9 179.8 162.7 0.0 1.8 -4.6 0.981 -1.601 3.478 9
N2 -15.2 57.7 89.5 5.4 -1.4 0.0 -3.363 0.498 -0.322 9
C3 -157.4 23.6 124.3 0.4 2.6 1.3 0.436 -2.086 -1.986 4
C4 1.2 76.9 -55.6 -0.8 -0.8 -0.9 -0.374 0.630 0.115 0
N5 137.7 115.8 -73.2 -4.0 1.3 -1.2 3.495 -2.207 0.473 9
C6 -79.4 195.5 -105.4 1.1 3.2 -1.8 5.458 -7.687 3.243 12
N7 -152.1 273.5 -137.3 -2.2 -4.8 0.4 -5.761 6.669 -2.733 10
C8 -44.0 -46.1 -136.0 -3.9 -0.9 2.7 4.268 0.307 -1.877 11
C9 50.3 -171.4 -134.3 -0.7 -3.4 -1.1 0.598 2.866 2.035 6
C10 71.6 -238.8 1.3 2.1 -3.3 -0.7 -0.836 2.170 0.888 5
O11 149.6 -158.4 92.5 -1.0 2.6 1.8 1.879 -4.510 -2.019 9
H12 7.6 151.7 271.8 -1.3 -0.8 -1.1 0.105 0.689 -1.675 -1
H13 119.5 204.9 145.7 2.1 -2.9 1.8 -0.062 0.689 -0.262 1
H14 -53.3 260.9 145.3 -1.7 -0.9 -1.6 -0.188 0.579 -0.565 0
H15 -168.1 18.4 231.0 -2.6 2.2 -0.4 0.224 0.043 0.711 0
H16 -230.8 95.3 85.1 0.3 1.4 -1.3 0.413 0.164 0.013 0
H17 -184.3 -77.5 82.6 -1.9 -0.4 -0.9 0.512 1.661 0.830 1
H18 161.9 138.2 -168.5 1.9 0.8 0.3 -0.431 0.147 -0.310 0
H19 201.1 35.4 -45.9 2.0 0.7 0.7 -1.733 1.931 -0.438 1
H20 -45.2 -9.7 -239.8 -2.9 0.6 2.4 -0.029 -0.334 0.213 0
H21 -141.3 -71.7 -114.5 1.5 1.1 0.5 -3.466 -0.962 0.970 3
H22 148.2 -139.7 -173.0 -1.7 3.3 -0.7 -0.370 -0.463 -0.062 0
H23 6.9 -241.4 -199.8 -1.7 -0.1 2.4 -0.702 -1.490 -1.578 1
H24 121.4 -331.8 -11.7 1.4 -1.1 1.5 0.950 -1.013 -0.113 -1
H25 -26.5 -261.4 46.1 1.5 -4.1 -1.0 0.269 0.059 -0.038 0
H26 96.6 -85.2 112.6 -1.4 -2.2 -3.1 -2.272 3.252 1.010 4

Sum of the work: 95 zJ. Energy above the relaxed shape: 95 zJ

C=CCCSCC(=O)OC

atom x y z dx dy dz Fx Fy Fz work
C1 43.9 -267.7 -161.7 -6.6 3.0 4.3 7.972 -6.898 1.122 34
C2 -46.9 -185.2 -188.4 2.9 2.9 6.9 -9.990 4.379 -5.643 28
C3 -69.5 -38.4 -146.6 -7.5 10.6 -5.4 8.552 -14.057 15.055 147
C4 -175.4 -37.6 -45.9 3.1 1.0 -2.9 -3.062 -0.359 3.513 10
S5 -208.5 122.6 31.1 -3.4 -5.9 8.8 -0.113 1.529 -0.227 5
C6 -108.0 123.9 187.8 5.3 4.5 9.8 -1.751 -11.153 -3.615 47
C7 31.6 94.5 154.5 -1.6 -0.8 -0.8 6.055 -4.322 -0.329 3
O8 89.4 -19.9 148.8 4.2 -6.3 -7.7 -4.275 6.295 0.466 31
O9 102.2 207.0 127.7 3.2 -2.0 -2.5 -4.571 -0.782 0.544 7
C10 233.4 187.0 94.3 -4.1 -4.8 -3.8 4.407 3.729 2.457 23
H11 58.2 -371.7 -208.9 3.7 -0.7 -3.0 -1.205 2.813 1.393 5
H12 127.3 -238.8 -99.0 -3.8 0.5 1.9 0.219 0.028 0.308 0
H13 -129.0 -226.5 -258.2 1.0 -3.9 1.8 1.677 1.278 1.549 0
H14 -77.0 18.8 -216.2 1.5 -3.4 6.2 -1.877 10.667 -13.008 60
H15 31.2 -22.3 -88.9 0.6 -1.0 2.3 -2.639 0.746 -1.765 3
H16 -271.5 -67.7 -88.0 0.4 -1.2 4.0 -0.138 0.245 -0.197 1
H17 -164.8 -105.2 43.2 -1.0 1.0 2.0 0.871 0.402 -1.813 2
H18 -153.5 33.3 242.0 -0.4 -6.0 2.3 1.538 2.530 -0.457 8
H19 -132.0 210.4 227.2 -3.1 -5.1 0.8 -1.049 6.776 3.435 14
H20 285.4 148.9 183.3 -4.0 6.4 3.4 0.046 -0.890 -0.894 4
H21 276.4 292.3 87.1 0.1 0.7 4.8 -0.876 -2.202 -0.884 3
H22 248.3 128.1 7.3 0.5 -3.8 -0.6 0.208 -0.753 -1.012 -2

Sum of the work: 435 zJ. Energy above the relaxed shape: 407 zJ

N#C/C=C/N=[N+]=[N-]

atom x y z dx dy dz Fx Fy Fz work
N1 53.1 -197.8 -257.4 2.1 1.1 4.2 0.577 -1.685 -1.062 3
C2 5.7 -122.0 -185.3 -3.2 -4.5 5.3 0.361 0.660 -0.537 3
C3 -41.7 -16.9 -107.4 2.4 0.1 -2.6 -1.104 1.019 2.598 5
C4 5.1 1.6 16.9 -2.4 -0.8 -0.3 0.013 0.332 -0.297 0
N5 -45.9 99.9 102.5 -0.2 -1.6 2.3 -1.762 -0.266 -3.601 4
N6 6.7 111.5 209.9 -2.5 -0.4 -1.4 3.894 0.923 8.387 11
N7 51.0 129.2 316.7 1.6 -2.7 1.7 -2.254 -0.711 -5.194 5
H8 -125.9 41.6 -136.8 0.8 -1.0 3.9 -0.522 0.338 -0.838 2
H9 86.2 -57.2 53.1 -4.0 -0.3 -0.9 0.793 -0.611 0.545 2

Sum of the work: 34 zJ. Energy above the relaxed shape: 35 zJ

CP(C)[C@H](F)CC(F)F

atom x y z dx dy dz Fx Fy Fz work
C1 65.6 73.4 -245.0 2.9 0.8 2.3 -0.703 0.263 -2.015 3
P2 84.5 100.8 -66.9 -3.6 -3.1 1.4 1.474 1.654 0.243 5
C3 -59.8 210.0 -32.6 -1.1 1.6 1.6 0.467 0.387 -0.364 0
C4 27.6 -59.3 -2.2 1.8 -1.3 1.4 -2.200 0.501 -0.552 3
F5 -104.2 -87.5 -53.1 -2.1 1.6 -0.1 1.090 -0.371 0.419 1
C6 17.8 -60.8 148.3 -1.1 0.8 0.8 1.356 -0.713 -0.730 1
C7 -22.8 -194.2 199.8 1.4 2.1 0.8 -1.392 -2.719 -1.493 4
F8 65.8 -296.9 163.4 -1.4 -6.0 -0.3 -0.810 1.947 0.351 5
F9 -27.9 -192.7 332.7 0.6 1.1 -2.1 0.360 0.082 1.674 2
H10 134.5 -3.3 -282.6 -0.9 -2.9 -0.3 -0.012 0.411 0.356 1
H11 80.6 165.8 -306.1 0.7 0.3 -4.7 0.262 -0.942 1.212 3
H12 -35.3 40.0 -270.3 2.5 3.3 -2.0 -0.024 -0.128 0.213 0
H13 -67.3 227.9 75.1 -1.4 -2.3 2.9 0.088 0.282 -0.388 1
H14 -149.8 160.6 -66.1 1.1 -0.6 2.0 -0.611 0.016 -0.209 1
H15 -46.9 306.4 -87.7 -1.1 3.2 -1.4 -0.085 -1.246 0.905 3
H16 94.6 -135.7 -39.5 2.1 0.7 0.6 0.024 -0.533 -0.076 0
H17 -54.5 11.3 182.3 -2.4 -1.6 -1.4 -0.354 0.496 0.263 0
H18 116.0 -38.2 189.0 -1.1 1.0 -0.5 0.117 0.292 0.236 0
H19 -122.6 -226.9 164.4 -1.2 1.8 1.9 0.955 0.319 -0.043 0

Sum of the work: 34 zJ. Energy above the relaxed shape: 34 zJ

CS/C=C/C=C\C=C\[C@H]1CO1

atom x y z dx dy dz Fx Fy Fz work
C1 -387.9 16.4 -402.3 -3.4 4.3 0.7 2.838 -1.983 -1.177 9
S2 -243.4 96.0 -324.0 0.7 4.9 -1.4 -0.670 -1.338 0.283 4
C3 -201.3 -33.3 -211.6 -2.5 1.7 -0.2 0.433 -0.442 0.586 1
C4 -107.0 -19.3 -115.1 -1.8 1.0 0.9 0.241 2.443 -0.600 -1
C5 -69.1 -125.9 -26.9 -1.0 2.9 1.2 -0.221 -0.938 -0.414 1
C6 25.8 -124.4 68.6 0.2 0.3 -0.7 0.049 -0.657 0.808 0
C7 105.3 -9.2 101.8 -2.6 1.4 -1.6 0.690 0.015 0.405 1
C8 197.9 -13.0 198.3 -1.8 0.3 -2.9 1.657 0.785 1.309 3
C9 283.7 102.7 238.3 1.2 0.1 1.5 -1.320 -1.045 -0.614 1
C10 339.4 113.3 374.3 2.6 -5.1 2.3 -1.047 4.083 0.121 12
O11 420.2 76.9 268.2 -0.6 1.9 2.8 1.618 -1.499 -1.097 3
H12 -423.2 81.4 -479.1 -1.3 -1.2 -2.3 -0.609 0.857 -0.505 0
H13 -356.1 -79.0 -452.3 -2.6 -0.1 1.3 -0.205 1.399 0.675 -1
H14 -461.7 -9.2 -331.3 1.6 0.2 -0.1 -1.388 0.140 1.225 1
H15 -250.8 -131.8 -220.2 -1.2 -1.8 4.3 0.196 1.131 -0.370 2
H16 -57.4 80.8 -104.6 -1.3 5.3 0.3 -0.774 -1.668 -0.152 4
H17 -120.3 -219.3 -45.3 1.2 2.7 -2.5 -0.197 -0.239 0.123 1
H18 45.0 -215.4 129.4 2.6 -0.9 2.0 -0.356 1.124 -0.967 2
H19 94.1 83.3 47.1 -0.6 2.0 -0.3 -0.233 0.041 -0.164 0
H20 218.2 -101.5 257.7 1.5 2.5 -0.6 -0.375 -0.336 -0.303 1
H21 269.6 190.0 176.8 2.4 -2.3 -1.0 -0.078 0.726 0.199 1
H22 314.6 41.8 448.9 0.0 -1.0 2.5 -0.051 -1.085 0.658 -1
H23 357.0 217.5 409.8 -0.7 -0.3 0.1 -0.197 -1.514 -0.028 0

Sum of the work: 44 zJ. Energy above the relaxed shape: 44 zJ